**Bonds broken and formed (calculated, isolated molecules, 298.15 K, bond dissociation enthalpies in kJ/mol, from a machine-learned potential, ±2 kJ/mol)**

CC(=O)ON1CC(C(=O)O)CC1=O + Cl -> CC(=O)ON1CC(Cl)(C(=O)O)CC1=O + [H][H]; broken C-H in CC(=O)ON1CC(C(=O)O)CC1=O 375, Cl-H in Cl 431; formed C-Cl in CC(=O)ON1CC(Cl)(C(=O)O)CC1=O 299, H-H in [H][H] 435; ΔH 806 - 734 = 72 kJ/mol

CC(=O)ON1CC(C(C)(C)C)CC1=O + O -> CO + CC(C)(C)C1CC(=O)N(OC=O)C1; broken C-C in CC(=O)ON1CC(C(C)(C)C)CC1=O 399, O-H in O 496; formed C-O in CO 384, C-H in CC(C)(C)C1CC(=O)N(OC=O)C1 414; ΔH 895 - 798 = 97 kJ/mol

CC(=O)ON1CC(C=O)CC1=O + O -> O=CO + CC(=O)ON1CCCC1=O; broken C-C in CC(=O)ON1CC(C=O)CC1=O 339, O-H in O 496; formed C-O in O=CO 457, C-H in CC(=O)ON1CCCC1=O 415; ΔH 835 - 872 = -37 kJ/mol

CC(=O)ON1CC(Cc2ccccc2)CC1=O + Cl -> CC(=O)OCl + O=C1CC(Cc2ccccc2)CN1; broken O-N in CC(=O)ON1CC(Cc2ccccc2)CC1=O 250, Cl-H in Cl 431; formed O-Cl in CC(=O)OCl 197, N-H in O=C1CC(Cc2ccccc2)CN1 453; ΔH 681 - 650 = 31 kJ/mol

CC(=O)ON1CC(S)CC1=O + [H][H] -> CC=O + O=C1CC(S)CN1O; broken C-O in CC(=O)ON1CC(S)CC1=O 292, H-H in [H][H] 435; formed C-H in CC=O 373, O-H in O=C1CC(S)CN1O 336; ΔH 727 - 709 = 18 kJ/mol